# Computed reaction thermochemistry (isolated molecules, 298.15 K, ±3 kJ/mol)

reaction: type, ΔH (kJ/mol)
- COC(C)=NCSC + ClCl (chlorine) ⇌ COC(C)=NCSCCl + Cl (hydrogen chloride): chlorination of a saturated carbon, -116.5
- COC(C)=NCSC + OO (hydrogen peroxide) ⇌ COC(C)=NCS(C)=O + O (water): oxidation of the sulfur atom with hydrogen peroxide, -225.1
- COC(C)=NCSC + C (methane) ⇌ CC (ethane) + COC=NCSC: exchange of groups with methane, 32.6
- COC(C)=NCSC + ClCl (chlorine) ⇌ CSCN=C(C)OCCl + Cl (hydrogen chloride): chlorination of a saturated carbon, -124.0